Relaxed molecules: calculated positions (Å); atoms in the order of the SMILES, hydrogens last

C=CO[C@H](/C=C/c1cccs1)CCl

Bonds of each atom but hydrogen, with their lengths:
C1: C2 1.34, H14 1.08, H15 1.08
C2: C1 1.34, O3 1.36, H16 1.07
O3: C2 1.36, C4 1.41
C4: O3 1.41, C5 1.50, C12 1.52, H17 1.10
C5: C4 1.50, C6 1.33, H18 1.09
C6: C5 1.33, C7 1.45, H19 1.08
C7: C6 1.45, C8 1.37, S11 1.72
C8: C7 1.37, C9 1.41, H20 1.07
C9: C8 1.41, C10 1.37, H21 1.08
C10: C9 1.37, S11 1.71, H22 1.08
S11: C7 1.72, C10 1.71
C12: C4 1.52, Cl13 1.78, H23 1.08, H24 1.08
Cl13: C12 1.78

atom x y z
C1 -2.56 1.25 1.14
C2 -2.20 0.22 1.91
O3 -0.94 -0.16 2.25
C4 0.12 0.70 1.91
C5 0.59 0.54 0.49
C6 0.14 -0.40 -0.34
C7 0.58 -0.60 -1.71
C8 0.06 -1.50 -2.61
C9 0.70 -1.46 -3.87
C10 1.70 -0.53 -3.92
S11 1.86 0.30 -2.43
C12 1.27 0.36 2.85
Cl13 0.91 0.83 4.53
H14 -3.61 1.43 0.99
H15 -1.86 1.91 0.66
H16 -2.92 -0.44 2.35
H17 -0.18 1.74 2.09
H18 1.35 1.25 0.17
H19 -0.63 -1.08 0.00
H20 -0.75 -2.16 -2.36
H21 0.44 -2.09 -4.71
H22 2.35 -0.28 -4.74
H23 2.17 0.88 2.55
H24 1.44 -0.71 2.83

O=C(O)Cc1cccc(P(=O)(O)O)c1

Bonds of each atom but hydrogen, with their lengths:
O1: C2 1.21
C2: O1 1.21, O3 1.34, C4 1.51
O3: C2 1.34, H15 0.97
C4: C2 1.51, C5 1.50, H16 1.08, H17 1.10
C5: C4 1.50, C6 1.39, C14 1.39
C6: C5 1.39, C7 1.38, H18 1.08
C7: C6 1.38, C8 1.39, H19 1.08
C8: C7 1.39, C9 1.40, H20 1.08
C9: C8 1.40, P10 1.77, C14 1.40
P10: C9 1.77, O11 1.46, O12 1.59, O13 1.60
O11: P10 1.46
O12: P10 1.59, H21 0.96
O13: P10 1.60, H22 0.96
C14: C5 1.39, C9 1.40, H23 1.08

atom x y z
O1 1.55 1.03 3.02
C2 2.02 -0.03 2.68
O3 2.66 -0.84 3.54
C4 2.01 -0.62 1.29
C5 1.05 0.05 0.36
C6 1.22 1.38 -0.02
C7 0.33 2.00 -0.88
C8 -0.76 1.30 -1.38
C9 -0.95 -0.04 -1.01
P10 -2.32 -0.99 -1.61
O11 -2.42 -2.34 -1.05
O12 -2.15 -0.85 -3.18
O13 -3.64 -0.11 -1.37
C14 -0.04 -0.65 -0.14
H15 2.66 -0.40 4.40
H16 1.80 -1.68 1.38
H17 3.04 -0.53 0.92
H18 2.06 1.94 0.37
H19 0.48 3.03 -1.16
H20 -1.46 1.78 -2.05
H21 -2.82 -1.34 -3.66
H22 -4.10 -0.41 -0.58
H23 -0.21 -1.68 0.13

C=CC/C(=N/O)c1ccc(N)cc1

Bonds of each atom but hydrogen, with their lengths:
C1: C2 1.33, H14 1.08, H15 1.08
C2: C1 1.33, C3 1.50, H16 1.09
C3: C2 1.50, C4 1.51, H17 1.09, H18 1.08
C4: C3 1.51, N5 1.28, C7 1.48
N5: C4 1.28, O6 1.41
O6: N5 1.41, H19 0.96
C7: C4 1.48, C8 1.40, C13 1.40
C8: C7 1.40, C9 1.39, H20 1.07
C9: C8 1.39, C10 1.39, H21 1.09
C10: C9 1.39, N11 1.40, C12 1.40
N11: C10 1.40, H22 1.00, H23 1.01
C12: C10 1.40, C13 1.39, H24 1.09
C13: C7 1.40, C12 1.39, H25 1.08

atom x y z
C1 -2.15 -2.09 1.42
C2 -2.29 -0.77 1.43
C3 -2.52 0.07 0.21
C4 -1.42 1.08 0.01
N5 -1.80 2.30 0.13
O6 -0.76 3.23 -0.07
C7 -0.05 0.61 -0.27
C8 0.15 -0.47 -1.14
C9 1.42 -0.96 -1.40
C10 2.53 -0.41 -0.77
N11 3.82 -0.86 -1.06
C12 2.34 0.65 0.12
C13 1.07 1.16 0.36
H14 -1.99 -2.65 2.33
H15 -2.20 -2.65 0.50
H16 -2.23 -0.23 2.37
H17 -2.60 -0.58 -0.66
H18 -3.45 0.62 0.30
H19 -1.24 4.06 -0.02
H20 -0.69 -0.92 -1.63
H21 1.55 -1.78 -2.10
H22 4.50 -0.69 -0.34
H23 3.86 -1.81 -1.39
H24 3.20 1.09 0.62
H25 0.95 1.98 1.05

C=CCC(=O)O

Bonds of each atom but hydrogen, with their lengths:
C1: C2 1.33, H7 1.08, H8 1.08
C2: C1 1.33, C3 1.49, H9 1.08
C3: C2 1.49, C4 1.51, H10 1.09, H11 1.09
C4: C3 1.51, O5 1.20, O6 1.35
O5: C4 1.20
O6: C4 1.35, H12 0.96

atom x y z
C1 1.45 -0.79 1.41
C2 0.22 -0.60 0.94
C3 -0.07 -0.34 -0.50
C4 -0.96 0.86 -0.71
O5 -1.59 1.43 0.14
O6 -1.00 1.23 -2.01
H7 1.62 -0.99 2.46
H8 2.31 -0.75 0.76
H9 -0.63 -0.64 1.61
H10 -0.60 -1.18 -0.96
H11 0.84 -0.20 -1.08
H12 -1.60 1.98 -2.06